Conformers (computed, gas phase, atoms numbered as in the SMILES, hydrogens last, from a machine-learned potential, ±0.4 kJ/mol):

**CO[C@@H]1CC[C@@H]2CC[C@@H](Cl)C[C@H]2CC1**

| conformer | shape | energy above the lowest (kJ/mol) |
| --- | --- | --- |
| 1 | C1-O2-C3-C4 -80°; C5 on C6 equatorial; Cl10 on C9 equatorial; C13 on C12 equatorial | 0.0 |
| 2 | C1-O2-C3-C4 -168°; C5 on C6 equatorial; Cl10 on C9 equatorial; C13 on C12 equatorial | 7.8 |
| 3 | C1-O2-C3-C4 61°; C5 on C6 equatorial; Cl10 on C9 equatorial; C13 on C12 equatorial | 8.1 |
| 4 | C1-O2-C3-C4 58°; C5 on C6 equatorial; Cl10 on C9 equatorial; C13 on C12 equatorial | 17.2 |
| 5 | C1-O2-C3-C4 -81° | 21.4 |

**CO[C@@H]1CC[C@@H]2CC[C@H](Cl)C[C@@H]2CC1**

| conformer | shape | energy above the lowest (kJ/mol) |
| --- | --- | --- |
| 1 | C1-O2-C3-C4 -155°; C5 on C6 axial; Cl10 on C9 equatorial; C13 on C12 equatorial | 0.0 |
| 2 | C1-O2-C3-C4 -157°; C5 on C6 equatorial; Cl10 on C9 axial; C13 on C12 axial | 0.4 |
| 3 | C1-O2-C3-C4 76°; C5 on C6 axial; Cl10 on C9 equatorial; C13 on C12 equatorial | 8.9 |
| 4 | C1-O2-C3-C4 -63° | 9.2 |
| 5 | C1-O2-C3-C4 -80°; C5 on C6 equatorial; Cl10 on C9 axial; C13 on C12 axial | 9.6 |